**Geometry, calculated (isolated molecules, Å, at the energy minimum)**

O=Cc1nc(O)co1, C4H3NO3:

11
O=Cc1nc(O)co1 C4H3NO3
O -3.126 -0.034 0.289
C -2.197 -0.190 -0.464
C -0.790 -0.046 -0.064
N 0.238 -0.207 -0.850
C 1.313 0.034 -0.040
O 2.576 -0.032 -0.484
C 0.884 0.334 1.215
O -0.480 0.281 1.196
H -2.321 -0.456 -1.524
H 2.539 -0.267 -1.415
H 1.364 0.583 2.140

Rotational constants (GHz): 7.259, 1.354, 1.141

O=Cc1ncco1, C4H3NO2:

10
O=Cc1ncco1 C4H3NO2
O 2.818 -0.091 0.414
C 1.795 0.358 0.870
C 0.468 0.129 0.277
N -0.654 0.586 0.742
C -1.604 0.109 -0.142
C -0.981 -0.618 -1.100
O 0.353 -0.613 -0.843
H 1.762 0.981 1.774
H -2.651 0.320 -0.026
H -1.306 -1.162 -1.966

Rotational constants (GHz): 8.481, 2.184, 1.737